Distorted molecules: calculated positions (Å), displacements from the relaxed shape (Å), forces (eV/Å, ±0.009) and work on the way back, half of force times distance (eV); atoms in the order of the SMILES, hydrogens last

**O=C(O)C/C=C\C(=O)OCCCl**

atom x y z dx dy dz Fx Fy Fz work
O1 2.68 -0.18 -3.60 0.01 -0.03 -0.04 -0.08 0.16 1.93 0.04
C2 2.83 -0.05 -2.39 -0.02 -0.01 -0.01 0.67 -0.05 -1.58 0.00
O3 4.08 0.17 -1.88 0.02 -0.01 -0.04 -3.27 -0.23 3.14 0.09
C4 1.79 -0.11 -1.31 0.00 0.02 0.00 -0.70 -1.15 -0.97 0.01
C5 0.40 -0.36 -1.89 -0.02 -0.03 0.00 2.46 0.69 -0.83 0.03
C6 -0.72 -0.44 -1.22 0.00 -0.02 -0.03 -1.48 0.26 2.15 0.03
C7 -0.76 -0.31 0.29 0.01 0.03 0.01 -1.50 -0.93 -0.99 0.03
O8 0.16 -0.23 1.03 -0.02 -0.03 0.01 1.63 0.41 0.57 0.02
O9 -2.03 -0.43 0.77 0.01 0.02 0.05 -0.07 -0.15 -1.64 0.04
C10 -2.19 -0.43 2.16 0.02 -0.01 0.02 -1.58 1.55 -0.03 0.02
C11 -2.21 1.04 2.63 -0.01 0.03 0.00 -0.78 -0.84 0.32 0.01
Cl12 -2.55 0.98 4.39 -0.01 -0.04 0.01 0.09 0.19 -0.01 0.00
H13 4.65 0.21 -2.57 -0.03 0.00 0.00 2.54 0.13 -3.16 0.04
H14 2.03 -0.92 -0.62 -0.03 0.02 0.01 0.25 -0.20 0.03 0.01
H15 1.85 0.75 -0.70 0.01 -0.02 -0.01 -0.05 0.94 0.42 0.01
H16 0.39 -0.43 -2.98 0.01 -0.03 -0.02 -0.09 -0.12 0.06 0.00
H17 -1.65 -0.57 -1.74 0.01 -0.01 -0.04 -0.30 -0.09 0.02 0.00
H18 -3.17 -0.91 2.35 0.00 -0.02 0.02 0.60 0.27 -0.07 0.00
H19 -1.42 -0.96 2.64 -0.01 0.03 0.02 1.00 -0.66 0.62 0.01
H20 -3.06 1.60 2.17 -0.08 0.01 0.03 0.81 -0.34 0.12 0.03
H21 -1.24 1.49 2.49 -0.01 0.02 0.01 -0.11 0.18 -0.09 0.00

Sum of the work: 0.44 eV. Energy above the relaxed shape: 0.42 eV

**CSCF**

atom x y z dx dy dz Fx Fy Fz work
C1 1.25 0.05 -0.34 -0.05 -0.09 0.04 3.39 3.70 -4.68 0.34
S2 0.36 0.31 1.02 0.03 0.04 -0.11 -0.89 0.36 4.08 0.23
C3 -1.18 -0.20 0.51 0.08 -0.03 0.05 -3.63 -0.67 -1.45 0.17
F4 -1.80 0.87 -0.30 -0.01 0.06 0.05 0.66 -1.40 0.45 0.03
H5 1.06 -0.80 -0.93 -0.18 0.06 -0.13 0.61 -1.71 0.07 0.11
H6 1.03 0.83 -1.16 0.06 -0.04 -0.05 -0.37 -0.51 1.06 0.03
H7 2.34 0.47 -0.21 0.00 0.12 -0.10 -1.65 -1.86 0.17 0.12
H8 -1.25 -1.18 -0.09 -0.06 -0.10 0.04 0.61 1.63 0.32 0.09
H9 -1.97 -0.37 1.28 -0.03 -0.05 -0.02 1.29 0.47 -0.02 0.03

Sum of the work: 1.16 eV. Energy above the relaxed shape: 1.16 eV

**NC(=O)c1cc(F)on1**

atom x y z dx dy dz Fx Fy Fz work
N1 -1.35 0.17 -1.88 0.00 0.00 0.00 0.41 0.24 0.24 0.00
C2 -1.09 -0.53 -0.75 0.00 0.00 0.00 -2.28 -1.72 -0.90 0.00
O3 -1.70 -1.52 -0.39 0.00 0.00 0.00 -1.54 -1.27 -0.46 0.00
C4 -0.08 -0.22 0.13 -0.13 -0.22 0.07 6.25 8.98 -2.23 1.47
C5 0.54 -0.55 1.27 0.00 0.00 0.00 -0.64 -2.77 2.26 0.00
C6 1.54 0.30 1.56 0.00 0.00 0.00 0.45 0.91 -0.45 0.00
F7 2.39 0.35 2.55 0.00 0.00 0.00 -0.09 -0.19 0.10 0.00
O8 1.68 1.27 0.66 0.00 0.00 0.00 -1.11 -1.04 -0.22 0.00
N9 0.70 1.07 -0.32 0.00 0.00 0.00 -1.87 -2.97 0.95 0.00
H10 -0.82 0.99 -2.10 0.00 0.00 0.00 0.01 0.00 0.00 0.00
H11 -2.12 -0.12 -2.45 0.00 0.00 0.00 0.01 -0.07 0.09 0.00
H12 0.19 -1.42 1.80 0.00 0.00 0.00 0.41 -0.11 0.62 0.00

Sum of the work: 1.47 eV. Energy above the relaxed shape: 1.73 eV

**C=CCC[C@@H](CN)[C@@H]1CO1**

atom x y z dx dy dz Fx Fy Fz work
C1 2.92 0.90 0.86 0.06 -0.05 -0.02 -4.50 2.41 -3.39 0.16
C2 1.77 1.55 1.25 0.04 0.06 -0.09 2.73 -2.35 5.16 0.25
C3 0.61 1.98 0.58 -0.01 -0.03 0.10 2.95 -5.45 -9.07 0.39
C4 -0.63 1.24 0.50 0.03 0.05 -0.13 7.13 -3.83 10.34 0.66
C5 -0.49 -0.11 0.20 0.07 0.13 0.08 -5.91 -2.69 -6.19 0.63
C6 -1.69 -1.08 0.47 0.12 -0.05 -0.03 -3.78 2.95 -0.43 0.29
N7 -1.61 -2.50 0.04 0.09 -0.06 -0.10 0.80 4.77 40.81 2.15
C8 -0.23 -0.19 -1.32 0.14 0.09 0.06 -5.05 -0.28 -1.90 0.42
C9 0.43 -1.29 -2.05 0.02 0.04 -0.02 -0.24 -3.54 1.17 0.08
O10 1.00 -0.08 -1.83 0.06 -0.07 0.06 3.46 2.35 -1.00 0.01
H11 2.99 0.82 -0.26 -0.04 -0.04 -0.08 0.25 -0.19 1.25 0.05
H12 3.68 0.53 1.44 0.06 -0.06 -0.11 1.70 -0.68 1.79 0.03
H13 1.53 1.67 2.39 -0.04 0.12 -0.03 1.07 -0.36 -1.54 0.02
H14 0.98 1.94 -0.63 0.04 -0.08 -0.07 -0.75 0.54 2.55 0.13
H15 0.41 2.88 0.68 0.01 -0.16 -0.08 -1.55 8.50 1.48 0.75
H16 -1.37 1.68 0.32 0.11 -0.02 0.22 -10.16 6.41 -4.60 1.13
H17 -0.96 1.34 1.72 -0.01 0.17 0.04 0.67 -0.92 -1.77 0.12
H18 0.26 -0.53 0.59 -0.05 0.20 0.02 6.14 -3.00 3.34 0.42
H19 -2.02 -0.89 1.59 -0.09 0.08 0.01 0.88 -1.13 -1.98 0.09
H20 -2.74 -0.51 -0.12 -0.05 0.02 -0.17 2.80 -1.39 1.44 0.21
H21 -2.52 -3.00 0.63 -0.05 -0.04 0.11 3.63 1.59 -2.67 0.27
H22 -1.68 -2.60 -0.67 0.06 -0.05 0.19 -4.09 -4.91 -36.95 3.51
H23 -1.11 0.18 -2.10 0.05 -0.01 -0.14 1.91 -0.05 2.41 0.12
H24 0.81 -2.10 -1.33 -0.07 -0.02 0.08 -0.38 0.83 -1.55 0.06
H25 0.16 -1.59 -3.10 -0.03 0.03 -0.05 0.29 0.41 1.29 0.03

Sum of the work: 11.97 eV. Energy above the relaxed shape: 10.75 eV